## Bond lengths and angles (computed, isolated molecules, atoms numbered as in the SMILES, hydrogens last)

### CC[C@H]1[C@H]([Si](C)(C)C)S[C@H]2SCCCC[C@H]2[C@]1(O)C(C)(C)C

| bond | length (Å) |
| --- | --- |
| C1-C2 | 1.524 |
| C2-C3 | 1.537 |
| C3-C4 | 1.544 |
| C4-Si5 | 1.898 |
| Si5-C6 | 1.873 |
| Si5-C7 | 1.867 |
| Si5-C8 | 1.872 |
| C4-S9 | 1.808 |
| S9-C10 | 1.810 |
| C10-S11 | 1.825 |
| S11-C12 | 1.823 |
| C12-C13 | 1.519 |
| C13-C14 | 1.545 |
| C14-C15 | 1.535 |
| C15-C16 | 1.534 |
| C16-C17 | 1.557 |
| C17-O18 | 1.421 |
| C17-C19 | 1.583 |
| C19-C20 | 1.531 |
| C19-C21 | 1.540 |
| C19-C22 | 1.539 |
| C17-C3 | 1.585 |
| C16-C10 | 1.540 |

| angle | value (degrees) |
| --- | --- |
| C1-C2-C3 | 112.4 |
| C2-C3-C4 | 108.5 |
| C2-C3-C17 | 112.2 |
| C4-C3-C17 | 116.8 |
| C3-C4-Si5 | 122.5 |
| C3-C4-S9 | 111.8 |
| Si5-C4-S9 | 113.9 |
| C4-Si5-C6 | 117.4 |
| C4-Si5-C7 | 105.6 |
| C4-Si5-C8 | 107.6 |
| C6-Si5-C7 | 107.9 |
| C6-Si5-C8 | 109.0 |
| C7-Si5-C8 | 109.1 |
| C4-S9-C10 | 99.2 |

### CC[C@H]1[C@H]([Si](C)(C)C)S[C@@H]2SCCCC[C@H]2[C@@]1(O)C(C)(C)C

| bond | length (Å) |
| --- | --- |
| C1-C2 | 1.524 |
| C2-C3 | 1.541 |
| C3-C4 | 1.562 |
| C4-Si5 | 1.900 |
| Si5-C6 | 1.862 |
| Si5-C7 | 1.871 |
| Si5-C8 | 1.868 |
| C4-S9 | 1.824 |
| S9-C10 | 1.815 |
| C10-S11 | 1.832 |
| S11-C12 | 1.808 |
| C12-C13 | 1.530 |
| C13-C14 | 1.524 |
| C14-C15 | 1.531 |
| C15-C16 | 1.544 |
| C16-C17 | 1.570 |
| C17-O18 | 1.432 |
| C17-C19 | 1.580 |
| C19-C20 | 1.536 |
| C19-C21 | 1.539 |
| C19-C22 | 1.533 |
| C17-C3 | 1.558 |
| C16-C10 | 1.544 |

| angle | value (degrees) |
| --- | --- |
| C1-C2-C3 | 112.1 |
| C2-C3-C4 | 108.3 |
| C2-C3-C17 | 116.0 |
| C4-C3-C17 | 113.2 |
| C3-C4-Si5 | 116.3 |
| C3-C4-S9 | 114.3 |
| Si5-C4-S9 | 108.5 |
| C4-Si5-C6 | 113.5 |
| C4-Si5-C7 | 107.5 |
| C4-Si5-C8 | 107.3 |
| C6-Si5-C7 | 109.3 |
| C6-Si5-C8 | 109.7 |
| C7-Si5-C8 | 109.5 |
| C4-S9-C10 | 99.1 |

### CC[C@H]1[C@@H]([Si](C)(C)C)S[C@H]2SCCCC[C@H]2[C@]1(O)C(C)(C)C

| bond | length (Å) |
| --- | --- |
| C1-C2 | 1.523 |
| C2-C3 | 1.547 |
| C3-C4 | 1.533 |
| C4-Si5 | 1.899 |
| Si5-C6 | 1.867 |
| Si5-C7 | 1.871 |
| Si5-C8 | 1.868 |
| C4-S9 | 1.809 |
| S9-C10 | 1.813 |
| C10-S11 | 1.810 |
| S11-C12 | 1.809 |
| C12-C13 | 1.524 |
| C13-C14 | 1.527 |
| C14-C15 | 1.537 |
| C15-C16 | 1.541 |
| C16-C17 | 1.575 |
| C17-O18 | 1.434 |
| C17-C19 | 1.594 |
| C19-C20 | 1.535 |
| C19-C21 | 1.541 |
| C19-C22 | 1.532 |
| C17-C3 | 1.555 |
| C16-C10 | 1.542 |

| angle | value (degrees) |
| --- | --- |
| C1-C2-C3 | 112.1 |
| C2-C3-C4 | 111.6 |
| C2-C3-C17 | 112.9 |
| C4-C3-C17 | 113.5 |
| C3-C4-Si5 | 117.4 |
| C3-C4-S9 | 111.5 |
| Si5-C4-S9 | 110.3 |
| C4-Si5-C6 | 106.6 |
| C4-Si5-C7 | 107.2 |
| C4-Si5-C8 | 114.1 |
| C6-Si5-C7 | 109.4 |
| C6-Si5-C8 | 109.0 |
| C7-Si5-C8 | 110.4 |
| C4-S9-C10 | 96.0 |

### CC[C@H]1[C@H]2C[C@H](/N=N/c3nnon3)C[C@@H](C)[C@]2(N)CN1C(F)(F)F

| bond | length (Å) |
| --- | --- |
| C1-C2 | 1.520 |
| C2-C3 | 1.527 |
| C3-C4 | 1.535 |
| C4-C5 | 1.515 |
| C5-C6 | 1.534 |
| C6-N7 | 1.466 |
| N7=N8 | 1.246 |
| N8-C9 | 1.407 |
| C9:N10 | 1.383 |
| N10:N11 | 1.248 |
| N11:O12 | 1.414 |
| O12:N13 | 1.343 |
| C6-C14 | 1.532 |
| C14-C15 | 1.533 |
| C15-C16 | 1.524 |
| C15-C17 | 1.529 |
| C17-N18 | 1.468 |
| C17-C19 | 1.522 |
| C19-N20 | 1.484 |
| N20-C21 | 1.395 |
| C21-F22 | 1.359 |
| C21-F23 | 1.331 |
| C21-F24 | 1.335 |
| N20-C3 | 1.497 |
| C17-C4 | 1.536 |
| N13:C9 | 1.300 |

| angle | value (degrees) |
| --- | --- |
| C1-C2-C3 | 115.1 |
| C2-C3-C4 | 114.3 |
| C2-C3-N20 | 113.5 |
| C4-C3-N20 | 102.2 |
| C3-C4-C5 | 119.6 |
| C3-C4-C17 | 104.8 |
| C5-C4-C17 | 111.8 |
| C4-C5-C6 | 109.7 |
| C5-C6-N7 | 107.7 |
| C5-C6-C14 | 112.6 |
| N7-C6-C14 | 107.7 |
| C6-N7-N8 | 112.2 |
| N7-N8-C9 | 112.4 |
| N8-C9-N10 | 127.5 |

### CC[C@H]1[C@H]2C[C@H](/N=N/c3nnon3)C[C@@H](C)[C@@]2(N)CN1C(F)(F)F

| bond | length (Å) |
| --- | --- |
| C1-C2 | 1.524 |
| C2-C3 | 1.522 |
| C3-C4 | 1.536 |
| C4-C5 | 1.529 |
| C5-C6 | 1.524 |
| C6-N7 | 1.463 |
| N7=N8 | 1.246 |
| N8-C9 | 1.407 |
| C9:N10 | 1.383 |
| N10:N11 | 1.248 |
| N11:O12 | 1.413 |
| O12:N13 | 1.343 |
| C6-C14 | 1.523 |
| C14-C15 | 1.526 |
| C15-C16 | 1.524 |
| C15-C17 | 1.536 |
| C17-N18 | 1.464 |
| C17-C19 | 1.528 |
| C19-N20 | 1.483 |
| N20-C21 | 1.391 |
| C21-F22 | 1.332 |
| C21-F23 | 1.333 |
| C21-F24 | 1.365 |
| N20-C3 | 1.487 |
| C17-C4 | 1.546 |
| N13:C9 | 1.300 |

| angle | value (degrees) |
| --- | --- |
| C1-C2-C3 | 111.4 |
| C2-C3-C4 | 115.3 |
| C2-C3-N20 | 113.4 |
| C4-C3-N20 | 102.1 |
| C3-C4-C5 | 111.8 |
| C3-C4-C17 | 102.3 |
| C5-C4-C17 | 112.6 |
| C4-C5-C6 | 112.8 |
| C5-C6-N7 | 108.1 |
| C5-C6-C14 | 110.1 |
| N7-C6-C14 | 108.5 |
| C6-N7-N8 | 112.3 |
| N7-N8-C9 | 112.2 |
| N8-C9-N10 | 127.4 |

### CC[C@H]1[C@H]2CC[C@H](S(=O)(=O)c3cccnc3)[C@@H]2[C@@]1(N)[C@H](O)C#N

| bond | length (Å) |
| --- | --- |
| C1-C2 | 1.524 |
| C2-C3 | 1.519 |
| C3-C4 | 1.561 |
| C4-C5 | 1.515 |
| C5-C6 | 1.562 |
| C6-C7 | 1.579 |
| C7-S8 | 1.781 |
| S8=O9 | 1.433 |
| S8=O10 | 1.441 |
| S8-C11 | 1.764 |
| C11:C12 | 1.388 |
| C12:C13 | 1.388 |
| C13:C14 | 1.390 |
| C14:N15 | 1.337 |
| N15:C16 | 1.331 |
| C7-C17 | 1.527 |
| C17-C18 | 1.556 |
| C18-N19 | 1.451 |
| C18-C20 | 1.528 |
| C20-O21 | 1.402 |
| C20-C22 | 1.483 |
| C22#N23 | 1.157 |
| C18-C3 | 1.585 |
| C17-C4 | 1.510 |
| C16:C11 | 1.393 |

| angle | value (degrees) |
| --- | --- |
| C1-C2-C3 | 111.1 |
| C2-C3-C4 | 115.8 |
| C2-C3-C18 | 117.2 |
| C4-C3-C18 | 85.9 |
| C3-C4-C5 | 137.0 |
| C3-C4-C17 | 88.0 |
| C5-C4-C17 | 102.0 |
| C4-C5-C6 | 99.8 |
| C5-C6-C7 | 108.2 |
| C6-C7-S8 | 109.4 |
| C6-C7-C17 | 100.8 |
| S8-C7-C17 | 118.2 |
| C7-S8-O9 | 107.0 |
| C7-S8-O10 | 109.4 |